Calculated positions (pm), relaxed positions (pm), forces (nN, ±0.014) and work on the way back, half of force times distance (zJ), a distorted molecule. Atoms in the order of the SMILES, hydrogens last

**N#Cc1ccc(C(=S)CCC(=O)O)cc1**

atom	x (pm)	y (pm)	z (pm)	x0 (pm)	y0 (pm)	z0 (pm)	Fx (nN)	Fy (nN)	Fz (nN)	work (zJ)
N1	-314.2	14.0	499.4	-315.3	15.8	497.7	0.109	-0.018	-0.459	0
C2	-242.8	7.6	408.1	-241.4	9.2	408.7	0.315	-0.060	0.695	0
C3	-148.1	-1.2	300.4	-150.1	0.7	298.5	-2.458	0.952	-1.621	5
C4	-15.1	-28.5	323.5	-15.5	-28.5	321.7	1.641	-0.494	0.856	-1
C5	74.5	-37.2	219.0	72.2	-36.6	214.9	-2.019	0.803	-2.835	8
C6	28.1	-18.6	85.0	26.7	-18.6	83.9	2.207	-0.875	0.967	-2
C7	123.3	-29.6	-30.8	121.2	-27.5	-29.7	0.543	0.834	1.508	1
S8	275.2	31.9	-16.6	271.9	32.9	-18.4	-0.889	-0.433	-0.308	2
C9	75.7	-102.7	-152.8	73.2	-100.8	-153.2	-2.647	2.417	-0.933	6
C10	121.3	-43.8	-285.5	120.0	-40.1	-284.1	-3.560	1.923	0.833	6
C11	57.7	95.7	-307.0	55.9	93.9	-307.3	-1.856	-2.364	1.653	4
O12	-31.7	144.2	-241.6	-31.3	141.9	-239.4	0.268	-0.389	0.724	1
O13	103.8	154.6	-413.1	106.3	155.6	-415.4	1.441	2.098	-2.659	6
C14	-104.3	8.9	63.4	-108.3	10.4	61.7	-2.473	0.712	-0.046	6
C15	-194.9	22.5	169.2	-196.1	21.5	168.4	1.736	-0.899	0.458	-1
H16	18.8	-43.2	425.2	19.2	-44.7	422.7	-0.009	-0.042	-0.025	0
H17	177.9	-55.2	227.2	176.8	-58.0	231.5	1.547	-0.394	0.957	2
H18	-35.7	-108.7	-152.2	-35.2	-108.3	-152.2	1.345	0.084	0.044	0
H19	110.2	-200.7	-145.0	111.9	-202.7	-144.9	1.052	-2.842	0.269	4
H20	222.9	-25.9	-286.2	228.1	-27.6	-285.8	3.674	0.077	-0.093	9
H21	95.0	-106.3	-369.7	93.6	-104.4	-368.2	-0.134	-0.220	-0.244	0
H22	60.0	241.8	-421.4	59.6	239.8	-423.5	0.325	-1.016	0.197	1
H23	-141.4	26.8	-36.5	-143.4	29.7	-38.7	0.160	0.024	-0.149	0
H24	-297.8	45.2	148.6	-300.0	46.2	151.7	-0.318	0.125	0.209	1

Sum of the work: 58 zJ. Energy above the relaxed shape: 58 zJ